**Effects of one substituent (calculated, gas phase, 298.15 K, machine-learned potential, ±2 kJ/mol)**

Bond dissociation enthalpy

substituent    molecule                        product                                  bond dissociation enthalpy (kJ/mol)
dimethylamino  CC(=O)CCC(C(=O)O)N(C)C          CC(=O)C[CH]C(C(=O)O)N(C)C + [H]          410.3
isopropyl      CC(=O)CCC(C(=O)O)C(C)C          CC(=O)C[CH]C(C(=O)O)C(C)C + [H]          414.4
aminomethyl    CC(=O)CCC(CN)C(=O)O             CC(=O)C[CH]C(CN)C(=O)O + [H]             415.0
4-cyanophenyl  CC(=O)CCC(C(=O)O)c1ccc(C#N)cc1  CC(=O)C[CH]C(C(=O)O)c1ccc(C#N)cc1 + [H]  418.4
phenyl         CC(=O)CCC(C(=O)O)c1ccccc1       CC(=O)C[CH]C(C(=O)O)c1ccccc1 + [H]       418.8
H              CC(=O)CCCC(=O)O                 CC(=O)C[CH]CC(=O)O + [H]                 418.9
methyl         CC(=O)CCC(C)C(=O)O              CC(=O)C[CH]C(C)C(=O)O + [H]              419.5

substituent  molecule               product                         bond dissociation enthalpy (kJ/mol)
benzyl       NC(Cc1ccccc1)C(=O)OCS  NC(Cc1ccccc1)C(=O)O[CH]S + [H]  403.8
ethyl        CCC(N)C(=O)OCS         CCC(N)C(=O)O[CH]S + [H]         405.0
methoxy      COC(N)C(=O)OCS         COC(N)C(=O)O[CH]S + [H]         406.3
hydroxy      NC(O)C(=O)OCS          NC(O)C(=O)O[CH]S + [H]          406.3
ethynyl      C#CC(N)C(=O)OCS        C#CC(N)C(=O)O[CH]S + [H]        406.6
amino        NC(N)C(=O)OCS          NC(N)C(=O)O[CH]S + [H]          408.9
methyl       CC(N)C(=O)OCS          CC(N)C(=O)O[CH]S + [H]          409.5
formyl       NC(C=O)C(=O)OCS        NC(C=O)C(=O)O[CH]S + [H]        414.0

Proton affinity

substituent  molecule                  product                       proton affinity (kJ/mol)
cyano        N#Cc1cnc(Cl)cn1           N#Cc1cnc(Cl)c[nH+]1           803.2
nitro        O=[N+]([O-])c1cnc(Cl)cn1  O=[N+]([O-])c1cnc(Cl)c[nH+]1  804.8
hydroxy      Oc1cnc(Cl)cn1             Oc1cnc(Cl)c[nH+]1             844.1
carboxy      O=C(O)c1cnc(Cl)cn1        O=C(O)c1cnc(Cl)c[nH+]1        853.2
H            Clc1cnccn1                Clc1c[nH+]ccn1                856.1
acetoxy      CC(=O)Oc1cnc(Cl)cn1       CC(=O)Oc1cnc(Cl)c[nH+]1       876.8
ethyl        CCc1cnc(Cl)cn1            CCc1cnc(Cl)c[nH+]1            880.3
cyclopropyl  Clc1cnc(C2CC2)cn1         Clc1c[nH+]c(C2CC2)cn1         883.1